Reaction energies (calculated, isolated molecules, 298.15 K, ±3 kJ/mol)

reaction: type; heat of reaction (kJ/mol); ΔG (kJ/mol)
- O=Cc1cccc(F)c1 + [H][H] -> OCc1cccc(F)c1: hydrogenation of the C=O bond; -59; -25
- O=Cc1cccc(F)c1 + ClCl -> O=Cc1cccc(F)c1Cl + Cl: chlorination of the aromatic ring; -103; -101
- O=Cc1cccc(F)c1 + CN -> CN=Cc1cccc(F)c1 + O: imine formation with methylamine; -24; -19
- O=Cc1cccc(F)c1 + C#N -> N#CC(O)c1cccc(F)c1: addition of hydrogen cyanide to the carbonyl group; -33; 13
- O=Cc1cccc(F)c1 + ClCl -> O=Cc1cc(F)cc(Cl)c1 + Cl: chlorination of the aromatic ring; -116; -114
- O=Cc1cccc(F)c1 + CO -> COC(O)c1cccc(F)c1: addition of methanol to the carbonyl group; -36; 17
- O=Cc1cccc(F)c1 + OO -> O=C(O)c1cccc(F)c1 + O: oxidation of the C(=O)-H group with hydrogen peroxide; -364; -359
- O=Cc1cccc(F)c1 + O -> OC(O)c1cccc(F)c1: hydration of the carbonyl group; -16; 32
- CC(C)NC(=S)NOC(F)(F)F + ClCl -> CC(C)(Cl)NC(=S)NOC(F)(F)F + Cl: chlorination of a saturated carbon; -116; -111
- CC(C)NC(=S)NOC(F)(F)F + C -> CC + CCNC(=S)NOC(F)(F)F: exchange of groups with methane; 24; 20
- CC(C)NC(=S)NOC(F)(F)F + ClCl -> CC(CCl)NC(=S)NOC(F)(F)F + Cl: chlorination of a saturated carbon; -118; -114
- NC(OCc1nc[nH]n1)OC(F)(F)F + ClCl -> NC(Cl)(OCc1nc[nH]n1)OC(F)(F)F + Cl: chlorination of a saturated carbon; -117; -112
- NC(OCc1nc[nH]n1)OC(F)(F)F + ClCl -> NC(OC(Cl)c1nc[nH]n1)OC(F)(F)F + Cl: chlorination of a saturated carbon; -121; -120
- NC(OCc1nc[nH]n1)OC(F)(F)F + O[N+](=O)[O-] -> NC(OCc1n[nH]c([N+](=O)[O-])n1)OC(F)(F)F + O: nitration of the aromatic ring with nitric acid; -92; -85
- NC(OCc1nc[nH]n1)OC(F)(F)F + ClCl -> NC(OCc1n[nH]c(Cl)n1)OC(F)(F)F + Cl: chlorination of the aromatic ring; -110; -107
- Oc1ccc2ccc(Cc3ccccc3)cc2n1 + ClCl -> Oc1ccc2ccc(C(Cl)c3ccccc3)cc2n1 + Cl: chlorination of a saturated carbon; -116; -113
- Oc1ccc2ccc(Cc3ccccc3)cc2n1 + C -> Cc1ccc2ccc(O)nc2c1 + Cc1ccccc1: exchange of groups with methane; 11; -4
- Oc1ccc2ccc(Cc3ccccc3)cc2n1 + ClCl -> Oc1ccc2cc(Cl)c(Cc3ccccc3)cc2n1 + Cl: chlorination of the aromatic ring; -122; -119
- Oc1ccc2ccc(Cc3ccccc3)cc2n1 + ClCl -> Oc1ccc2ccc(Cc3ccccc3Cl)cc2n1 + Cl: chlorination of the aromatic ring; -124; -120
- Oc1ccc2ccc(Cc3ccccc3)cc2n1 + O[N+](=O)[O-] -> O=[N+]([O-])c1cc2ccc(Cc3ccccc3)cc2nc1O + O: nitration of the aromatic ring with nitric acid; -97; -91
- Oc1ccc2ccc(Cc3ccccc3)cc2n1 + O[N+](=O)[O-] -> O=[N+]([O-])c1cccc(Cc2ccc3ccc(O)nc3c2)c1 + O: nitration of the aromatic ring with nitric acid; -129; -121